Computed reaction enthalpies from bond strengths (gas phase, 298.15 K, bond dissociation enthalpies in kJ/mol, machine-learned potential, ±2 kJ/mol)

CC(=O)c1csc(C)n1 + C -> Cc1csc(C)n1 + CC=O
Broken: C-C in CC(=O)c1csc(C)n1 423.0, C-H in C 438.0
Formed: C-C in Cc1csc(C)n1 446.8, C-H in CC=O 372.9
ΔH = 861.0 - 819.7 = 41.3 kJ/mol

CC(=O)c1csc(C2CC2)n1 + N -> NC1CC1 + CC(=O)c1cscn1
Broken: C-C in CC(=O)c1csc(C2CC2)n1 482.3, N-H in N 448.6
Formed: C-N in NC1CC1 400.2, C-H in CC(=O)c1cscn1 468.2
ΔH = 930.9 - 868.4 = 62.5 kJ/mol

CC(=O)c1csc(CN)n1 + Br -> NBr + CC(=O)c1csc(C)n1
Broken: N-C in CC(=O)c1csc(CN)n1 304.7, Br-H in Br 364.7
Formed: N-Br in NBr 217.8, C-H in CC(=O)c1csc(C)n1 374.4
ΔH = 669.4 - 592.2 = 77.2 kJ/mol

CC(=O)c1csc(F)n1 + C -> CC + O=Cc1csc(F)n1
Broken: C-C in CC(=O)c1csc(F)n1 370.8, C-H in C 438.0
Formed: C-C in CC 376.5, C-H in O=Cc1csc(F)n1 387.7
ΔH = 808.8 - 764.2 = 44.6 kJ/mol